# Bond dissociation enthalpies (calculated, isolated molecules, 298.15 K, ±2 kJ/mol)

## COC(=O)c1coc(N(C)C)n1

bond	radicals formed	bond dissociation enthalpy (kJ/mol)
C-O	[CH3] + CN(C)c1nc(C([O])=O)co1	368
C-O	C[O] + CN(C)c1nc([C]=O)co1	418
C-C	CO[C]=O + CN(C)c1n[c]co1	469
C-N	COC(=O)c1co[c]n1 + C[N]C	456
C-N	C[N]c1nc(C(=O)OC)co1 + [CH3]	299
C-H	[CH2]OC(=O)c1coc(N(C)C)n1 + [H]	414
C-H	COC(=O)c1[c]oc(N(C)C)n1 + [H]	512
C-H	[CH2]N(C)c1nc(C(=O)OC)co1 + [H]	393

## COC(=O)c1coc(OC(C)=O)n1

bond	radicals formed	bond dissociation enthalpy (kJ/mol)
C-O	[CH3] + CC(=O)Oc1nc(C([O])=O)co1	372
C-O	C[O] + CC(=O)Oc1nc([C]=O)co1	421
C-C	CO[C]=O + CC(=O)Oc1n[c]co1	470
C-O	COC(=O)c1co[c]n1 + CC([O])=O	445
C-O	COC(=O)c1coc([O])n1 + C[C]=O	268
C-C	COC(=O)c1coc(O[C]=O)n1 + [CH3]	401
C-H	[CH2]OC(=O)c1coc(OC(C)=O)n1 + [H]	416
C-H	COC(=O)c1[c]oc(OC(C)=O)n1 + [H]	514
C-H	[CH2]C(=O)Oc1nc(C(=O)OC)co1 + [H]	413

## COC(=O)c1coc(OC)n1

bond	radicals formed	bond dissociation enthalpy (kJ/mol)
C-O	[CH3] + COc1nc(C([O])=O)co1	370
C-O	C[O] + COc1nc([C]=O)co1	419
C-C	CO[C]=O + COc1n[c]co1	470
C-O	COC(=O)c1co[c]n1 + C[O]	476
C-O	COC(=O)c1coc([O])n1 + [CH3]	245
C-H	[CH2]OC(=O)c1coc(OC)n1 + [H]	415
C-H	COC(=O)c1[c]oc(OC)n1 + [H]	514
C-H	[CH2]Oc1nc(C(=O)OC)co1 + [H]	419

## COC(=O)c1coc(S(C)(=O)=O)n1

bond	radicals formed	bond dissociation enthalpy (kJ/mol)
C-O	[CH3] + CS(=O)(=O)c1nc(C([O])=O)co1	376
C-O	C[O] + CS(=O)(=O)c1nc([C]=O)co1	423
C-C	CO[C]=O + CS(=O)(=O)c1n[c]co1	469
C-S	COC(=O)c1co[c]n1 + C[S](=O)=O	338
C-S	COC(=O)c1coc([S](=O)=O)n1 + [CH3]	321
C-H	[CH2]OC(=O)c1coc(S(C)(=O)=O)n1 + [H]	417
C-H	COC(=O)c1[c]oc(S(C)(=O)=O)n1 + [H]	515
C-H	[CH2]S(=O)(=O)c1nc(C(=O)OC)co1 + [H]	440